# Enthalpies of isomers (calculated, gas phase, 298.15 K)

## C6H11BrO3S (±0.9 kJ/mol)

isomer: enthalpy above the lowest of these (kJ/mol)
CS(=O)(=O)[C@H]1CCC[C@H](Br)O1: 0
CS(=O)(=O)[C@H]1CCC[C@@H](Br)O1: 16

## C8H10O3 (±0.9 kJ/mol)

C=C/C=C/C(=O)OCC(C)=O: 0
C=C/C=C\C(=O)OCC(C)=O: 6

## C9H19N (±0.8 kJ/mol)

CC[C@H]1CCC[C@@H](CC)N1: 0
CC[C@H]1CCC[C@H](CC)N1: 12

## C5H11ClFN (±1.5 kJ/mol)

NC[C@H](Cl)CCCF: 0
NCCC[C@H](Cl)CF: 10

## C18H23BrN2O2 (±1.4 kJ/mol)

CC(C)(C)/C(=C\[C@]12CCN[C@H]1[C@H](C(=O)O)C2)c1ccnc(Br)c1: 28
CC(C)(C)/C(=C/[C@]12CCN[C@@H]1[C@@H](C(=O)O)C2)c1ccnc(Br)c1: 118
CC(C)(C)/C(=C/[C@]12CCN[C@@H]1[C@H](C(=O)O)C2)c1ccnc(Br)c1: 123
CC(C)(C)/C(=C/[C@]12CCN[C@H]1[C@H](C(=O)O)C2)c1ccnc(Br)c1: 0

## C8H14N8O2 (±3 kJ/mol)

NC(=O)[C@H]1CC[C@H](NC(=O)Nc2nn[nH]n2)CN1: 0
NN/C(=N/O)N1C[C@H](NC(=O)n2cccn2)CN1: 349